Deprotonation enthalpies, computed (isolated molecules, 298.15 K, ±0.6 kcal/mol)

**CC(=O)OCC=NCc1ccccc1**

ion formed: atom; deprotonation enthalpy (kcal/mol)
[CH2-]C(=O)OCC=NCc1ccccc1: C; 365.6

**CC(=O)OCN=CCC(C)C**

[CH2-]C(=O)OCN=CCC(C)C: C; 367.6